Computed isomers of C11H17BF2N4O5S (isolated molecules, 298.15 K, from a machine-learned potential, ±1.4 kJ/mol)

| isomer | enthalpy above the lowest of these (kJ/mol) |
| --- | --- |
| ON[C@H]1CCCOC[C@H]2C[C@@]21[C@@H](O)C(F)(F)OB(O)c1nnsn1 | 26 |
| ON[C@H]1CCCOC[C@H]2C[C@@]21[C@H](O)C(F)(F)OB(O)c1nnsn1 | 20 |
| ON[C@H]1CCCOC[C@H]2C[C@]21[C@@H](O)C(F)(F)OB(O)c1nnsn1 | 5 |
| ON[C@H]1CCCOC[C@H]2C[C@]21[C@H](O)C(F)(F)OB(O)c1nnsn1 | 0 |